**Computed conformers (gas phase, atoms numbered as in the SMILES, hydrogens last, machine-learned potential, ±0.4 kJ/mol)**

CN(C)c1nc(Br)cc(S(C)(=O)=O)n1:

conformer: shape, ΔE (kJ/mol)
- 1: C1-N2-C4-N5 11°; C8-C9-S10-C11 -131°, 0.00
- 2: C1-N2-C4-N5 10°; C8-C9-S10-C11 134°, 0.31
- 3: C1-N2-C4-N5 -9°; C8-C9-S10-C11 -129°, 0.38
- 4: C1-N2-C4-N5 174°; C8-C9-S10-C11 3°, 15.99

C=CC/C(=N/C)[Si](C)(C)C:

- 1: C1-C2-C3-C4 124°; C2-C3-C4-N5 95°; C3-C4-Si7-C8 -9°, 0.00
- 2: C1-C2-C3-C4 -21°; C2-C3-C4-N5 105°; C3-C4-Si7-C8 -4°, 0.68
- 3: C1-C2-C3-C4 115°; C2-C3-C4-N5 -105°; C3-C4-Si7-C8 130°, 4.68

C1CC[C@@H](CC2CC2)[C@@H]2CC[C@@H]2C1:

- 1: C3-C4-C5-C6 -71°; C4-C5-C6-C7 -153°, 0.00
- 2: C3-C4-C5-C6 -67°; C4-C5-C6-C7 95°, 1.84
- 3: C3-C4-C5-C6 -179°; C4-C5-C6-C7 -168°, 2.69
- 4: C3-C4-C5-C6 -61°; C4-C5-C6-C7 162°, 10.94

CSc1ccnnc1B(O)O:

- 1: C1-S2-C3-C4 -104°; N7-C8-B9-O10 7°; C8-B9-O10-H17 -2°; C8-B9-O11-H18 3°; hydrogen bond O10-H···N7 2.14 Å, 0.00
- 2: C1-S2-C3-C4 119°; N7-C8-B9-O10 0°; C8-B9-O10-H17 0°; C8-B9-O11-H18 -178°; hydrogen bond O10-H···N7 2.08 Å, 2.27
- 3: C1-S2-C3-C4 -96°; N7-C8-B9-O10 -75°; C8-B9-O10-H17 178°; C8-B9-O11-H18 -178°, 34.64

CSC[C@@H](C)P(C)(C)=O:

- 1: C1-S2-C3-C4 -110°; S2-C3-C4-C5 -62°; C3-C4-P6-C7 156°, 0.00
- 2: C1-S2-C3-C4 74°; S2-C3-C4-C5 68°; C3-C4-P6-C7 71°, 2.90
- 3: C1-S2-C3-C4 173°; S2-C3-C4-C5 62°; C3-C4-P6-C7 170°, 4.34
- 4: C1-S2-C3-C4 -99°; S2-C3-C4-C5 59°; C3-C4-P6-C7 67°, 5.76

C#C/C(O)=C\C(C)=O:

- 1: C2-C3-O4-H10 0°; C3-C5-C6-C7 178°, 0.00
- 2: C2-C3-O4-H10 0°; C3-C5-C6-C7 0°, 0.39
- 3: C2-C3-O4-H10 -180°; C3-C5-C6-C7 -178°, 7.74